Distorted molecules, computed positions (Å) and forces (meV/Å, ±9). Atoms in the order of the SMILES, hydrogens last

C[S@](=O)/C=C\OP(=O)(O)O

Energy above the relaxed shape: 309 meV

atom x y z Fx Fy Fz
C1 -0.710 0.542 -2.326 1120 1341 1321
S2 0.683 -0.550 -1.971 -1034 -474 751
O3 0.034 -1.686 -1.195 580 321 -185
C4 1.590 0.470 -0.824 -750 -1007 -1643
C5 1.172 0.784 0.363 -449 921 1763
O6 -0.091 0.560 0.750 -1106 -912 730
P7 -0.325 -0.448 2.036 -2381 877 -1244
O8 0.465 -0.093 3.172 940 397 1318
O9 -0.165 -1.848 1.453 243 -591 -1906
O10 -1.922 -0.235 2.226 1501 -616 -728
H11 -1.378 0.025 -2.944 -810 -745 -925
H12 -1.192 0.859 -1.391 196 -408 -216
H13 -0.310 1.441 -2.795 -48 -110 -265
H14 2.553 0.689 -1.125 1768 431 -541
H15 1.741 1.313 1.109 513 16 -26
H16 -0.086 -1.882 0.411 -202 196 1281
H17 -2.083 0.288 3.002 -82 365 516

O=P(O)(O)Oc1cccc(CCl)c1

Energy above the relaxed shape: 1376 meV

atom x y z Fx Fy Fz
O1 -2.418 -1.915 -0.066 -1133 -929 1092
P2 -1.969 -1.579 -1.386 5365 2563 1597
O3 -2.905 -1.590 -2.552 -1044 -623 -2652
O4 -0.616 -2.305 -1.829 -764 -488 -64
O5 -1.442 -0.072 -1.541 1511 1174 1459
C6 -0.313 0.497 -0.681 -3422 -2965 -3096
C7 0.599 1.210 -1.356 1360 2098 -1770
C8 1.667 1.781 -0.630 1190 1834 -4851
C9 1.855 1.508 0.653 -1258 -898 2797
C10 0.867 0.745 1.330 -474 -751 -1861
C11 1.006 0.491 2.750 1484 524 1741
Cl12 2.047 -0.983 3.071 -241 454 -72
C13 -0.226 0.128 0.604 3822 3155 1717
H14 -3.772 -1.660 -2.213 -1864 -152 131
H15 -0.508 -3.145 -1.374 25 -3 -35
H16 0.478 1.436 -2.444 38 -366 1229
H17 2.416 2.492 -1.222 -1682 -1740 1387
H18 2.666 1.934 1.197 413 138 389
H19 1.470 1.340 3.318 -96 -814 -741
H20 0.099 0.303 3.257 -1070 -439 261
H21 -0.943 -0.359 1.118 -2157 -1771 1343

COc1ccc([C@@H]2C=C[C@H](CO)C=C2)cc1

Energy above the relaxed shape: 856 meV

atom x y z Fx Fy Fz
C1 2.584 -1.403 4.060 -378 735 -1413
O2 2.993 -0.364 3.066 5487 -3009 10331
C3 2.368 -0.149 2.068 -4756 1229 -7033
C4 2.880 0.844 1.233 -207 427 -826
C5 2.223 1.162 0.055 73 3 69
C6 1.051 0.503 -0.319 -73 -11 -97
C7 0.316 0.888 -1.594 26 7 29
C8 -0.841 1.797 -1.283 14 -32 -47
C9 -2.110 1.518 -1.586 -16 11 -9
C10 -2.551 0.239 -2.232 20 8 13
C11 -3.482 -0.523 -1.279 8 -27 -13
O12 -2.852 -0.861 -0.059 -30 -2 3
C13 -1.389 -0.608 -2.651 11 -12 2
C14 -0.118 -0.321 -2.369 -40 30 -16
C15 0.556 -0.489 0.519 25 -28 63
C16 1.203 -0.821 1.709 -530 57 -647
H17 2.554 -2.369 3.555 19 90 -2
H18 1.587 -1.156 4.427 99 19 -60
H19 3.276 -1.453 4.894 288 506 -379
H20 3.791 1.348 1.523 -13 -18 21
H21 2.633 1.931 -0.588 -10 10 -14
H22 1.031 1.452 -2.204 -15 -4 3
H23 -0.598 2.728 -0.786 0 9 8
H24 -2.887 2.231 -1.330 -9 2 13
H25 -3.157 0.476 -3.115 -9 4 -5
H26 -3.789 -1.465 -1.734 0 16 13
H27 -4.380 0.077 -1.099 -7 4 0
H28 -2.465 -0.056 0.297 18 2 -7
H29 -1.621 -1.514 -3.199 -2 -4 0
H30 0.667 -0.994 -2.690 12 -7 4
H31 -0.344 -1.024 0.242 -15 2 -25
H32 0.789 -1.597 2.333 12 -17 21